**Vibrations, calculated (gas phase, harmonic)**

**CN(C)[C@H]1CC[C@H]([N+](=O)[O-])CC1, C8H16N2O2**

Vibrational wavenumbers, cm⁻¹: 23, 48, 58, 155, 183, 210, 222, 228, 280, 305, 331, 367, 433, 457, 464, 480, 535, 553, 734, 756, 806, 815, 890, 914, 922, 946, 1009, 1017, 1054, 1064, 1081, 1094, 1110, 1130, 1148, 1169, 1192, 1241, 1267, 1268, 1285, 1303, 1327, 1338, 1340, 1355, 1388, 1391, 1394, 1409, 1424, 1442, 1474, 1489, 1496, 1501, 1503, 1510, 1512, 1516, 1528, 1608, 2878, 2936, 2942, 3034, 3038, 3051, 3052, 3094, 3095, 3097, 3101, 3111, 3112, 3120, 3144, 3147
Zero-point energy: 648.7 kJ/mol
Entropy at 298.15 K (vibrations below 60 cm^-1 counted as 60): 454.2 J/(mol K)
Rotational constants (GHz): 2.475, 0.442, 0.409

**COC(=O)[C@H]1CC[C@H](Br)CC1, C8H13BrO2**

Vibrational wavenumbers, cm⁻¹: 22, 54, 96, 153, 164, 196, 204, 232, 254, 309, 354, 392, 439, 457, 492, 698, 724, 782, 805, 837, 904, 915, 926, 982, 1010, 1041, 1067, 1076, 1118, 1127, 1176, 1186, 1200, 1220, 1234, 1241, 1289, 1298, 1320, 1336, 1354, 1375, 1383, 1390, 1417, 1480, 1488, 1493, 1496, 1500, 1509, 1509, 1792, 3027, 3039, 3041, 3045, 3052, 3066, 3084, 3096, 3099, 3102, 3110, 3148, 3180
Zero-point energy: 535.9 kJ/mol
Entropy at 298.15 K (vibrations below 60 cm^-1 counted as 60): 450.4 J/(mol K)
Rotational constants (GHz): 2.958, 0.273, 0.259

**COC(=O)[C@H]1CC[C@H](C2CC2)CC1, C11H18O2**

Vibrational wavenumbers, cm⁻¹: 22, 50, 77, 102, 145, 157, 166, 221, 232, 236, 296, 340, 368, 424, 437, 469, 487, 513, 713, 771, 781, 802, 813, 830, 875, 897, 913, 924, 937, 981, 998, 1013, 1045, 1050, 1066, 1073, 1077, 1115, 1127, 1137, 1176, 1186, 1192, 1202, 1216, 1224, 1228, 1246, 1274, 1290, 1315, 1321, 1335, 1356, 1374, 1382, 1390, 1418, 1438, 1473, 1479, 1486, 1493, 1496, 1497, 1507, 1509, 1519, 1791, 2985, 3009, 3015, 3024, 3041, 3046, 3064, 3072, 3075, 3087, 3092, 3138, 3139, 3144, 3146, 3177, 3224, 3237
Zero-point energy: 725.0 kJ/mol
Entropy at 298.15 K (vibrations below 60 cm^-1 counted as 60): 476.2 J/(mol K)
Rotational constants (GHz): 2.535, 0.328, 0.309

**COC(=O)[C@H]1CC[C@@H](F)CC1, C8H13FO2**

Vibrational wavenumbers, cm⁻¹: 25, 73, 116, 154, 164, 196, 231, 287, 317, 373, 386, 399, 484, 498, 672, 705, 775, 787, 843, 853, 919, 936, 947, 979, 1018, 1059, 1067, 1088, 1109, 1146, 1185, 1188, 1207, 1219, 1227, 1265, 1307, 1325, 1346, 1372, 1380, 1390, 1402, 1403, 1423, 1475, 1479, 1487, 1494, 1496, 1509, 1509, 1795, 3029, 3033, 3037, 3049, 3063, 3066, 3070, 3095, 3097, 3105, 3112, 3148, 3178
Zero-point energy: 541.7 kJ/mol
Entropy at 298.15 K (vibrations below 60 cm^-1 counted as 60): 428.5 J/(mol K)
Rotational constants (GHz): 2.530, 0.590, 0.547

**COC(=O)[C@H]1CC[C@H](N(C)C)CC1, C10H19NO2**

Vibrational wavenumbers, cm⁻¹: 25, 52, 71, 99, 152, 163, 186, 222, 233, 251, 258, 267, 303, 331, 375, 406, 424, 466, 491, 495, 564, 704, 778, 801, 807, 870, 909, 917, 924, 984, 1005, 1044, 1061, 1069, 1078, 1092, 1116, 1125, 1136, 1169, 1186, 1191, 1202, 1221, 1239, 1245, 1283, 1294, 1316, 1322, 1335, 1354, 1368, 1374, 1385, 1415, 1421, 1444, 1472, 1479, 1488, 1490, 1494, 1496, 1499, 1505, 1509, 1509, 1514, 1525, 1791, 2949, 2957, 3005, 3021, 3026, 3032, 3038, 3045, 3064, 3069, 3078, 3080, 3091, 3092, 3095, 3117, 3128, 3145, 3177
Zero-point energy: 753.6 kJ/mol
Entropy at 298.15 K (vibrations below 60 cm^-1 counted as 60): 489.1 J/(mol K)
Rotational constants (GHz): 2.296, 0.338, 0.320

**COC(=O)[C@H]1CC[C@H](c2ccccc2)CC1, C14H18O2**

Vibrational wavenumbers, cm⁻¹: 19, 37, 40, 71, 116, 141, 157, 196, 216, 231, 268, 295, 322, 370, 401, 411, 453, 476, 489, 540, 628, 633, 706, 712, 769, 779, 797, 803, 858, 862, 911, 914, 924, 927, 986, 987, 1004, 1011, 1020, 1049, 1052, 1067, 1076, 1093, 1120, 1138, 1170, 1172, 1186, 1200, 1206, 1222, 1233, 1246, 1267, 1290, 1313, 1320, 1336, 1348, 1354, 1366, 1374, 1378, 1407, 1417, 1479, 1486, 1488, 1492, 1496, 1496, 1507, 1509, 1533, 1631, 1654, 1791, 3008, 3021, 3024, 3028, 3039, 3046, 3065, 3077, 3080, 3091, 3095, 3146, 3169, 3171, 3178, 3185, 3194, 3207
Zero-point energy: 773.2 kJ/mol
Entropy at 298.15 K (vibrations below 60 cm^-1 counted as 60): 509.2 J/(mol K)
Rotational constants (GHz): 1.945, 0.199, 0.195